## Computed electron affinities of radicals (gas phase, 298.15 K, ±0.02 eV)

{"radical": "CC#CC1CCC([S])CC1", "anion": "CC#CC1CCC([S-])CC1", "electron_affinity_ev": 2.169}